Reaction energies, calculated (isolated molecules, 298.15 K, machine-learned potential, ±4 kJ/mol):

| reaction | heat of reaction (kJ/mol) | ΔG (kJ/mol) | log10 K |
| --- | --- | --- | --- |
| c1cc(CC2CO2)cc(-c2ccncc2)c1 + ClCl → Clc1cc(-c2cccc(CC3CO3)c2)ccn1 + Cl | -129.9 | -126.5 | 22.2 |
| c1cc(CC2CO2)cc(-c2ccncc2)c1 + ClCl → Clc1ccc(CC2CO2)cc1-c1ccncc1 + Cl | -114.9 | -111.4 | 19.5 |
| c1ccc(-c2cccc(CC3CO3)c2)cc1 + O → OCC(O)Cc1cccc(-c2ccccc2)c1 | -95.2 | -47.0 | 8.2 |
| c1ccc(-c2cccc(CC3CO3)c2)cc1 + C → CC1CO1 + Cc1cccc(-c2ccccc2)c1 | 11.8 | -0.6 | 0.1 |
| C#CCC(=O)Nc1cccc(-c2ccccc2)c1 + C → C#CCC + O=CNc1cccc(-c2ccccc2)c1 | 37.7 | 27.7 | -4.8 |
| C#CCC(=O)Nc1cccc(-c2ccccc2)c1 + O → C#CCC(=O)O + Nc1cccc(-c2ccccc2)c1 | 23.4 | 14.0 | -2.5 |
| C#CCC(=O)Nc1cccc(C#C)c1 + ClCl → C#CCC(=O)Nc1ccc(Cl)c(C#C)c1 + Cl | -116.9 | -114.2 | 20.0 |
| C#CCC(=O)Nc1cccc(C#C)c1 + ClCl → C#CCC(=O)Nc1cc(Cl)cc(C#C)c1 + Cl | -120.1 | -117.7 | 20.6 |
| C#CCC(=O)Nc1cccc(C(C)=O)c1 + ClCl → C#CCC(=O)Nc1cccc(C(=O)CCl)c1 + Cl | -100.0 | -96.4 | 16.9 |
| C#CCC(=O)Nc1cccc(C(C)=O)c1 + O → C#CCC(=O)O + CC(=O)c1cccc(N)c1 | 23.0 | 14.5 | -2.5 |
| C#CCC(=O)Nc1cccc(C(F)(F)F)c1 + C → C#CCC + O=CNc1cccc(C(F)(F)F)c1 | 38.2 | 28.8 | -5.1 |
| C#CCC(=O)Nc1cccc(C(F)(F)F)c1 + ClCl → C#CCC(=O)Nc1cccc(C(F)(F)F)c1Cl + Cl | -111.0 | -106.8 | 18.7 |